**Computed enthalpies of isomers (gas phase, 298.15 K, ±0.3 kcal/mol)**

C8H9BF3NO3S3

isomer,enthalpy above the lowest of these (kcal/mol)
CS[C@@H]1SCc2nsc(B(O)O)c2[C@@H]1OC(F)(F)F,3.2
CS[C@@H]1SCc2nsc(B(O)O)c2[C@H]1OC(F)(F)F,0.0

C16H18N6

isomer,enthalpy above the lowest of these (kcal/mol)
C[C@@H]1CCN[C@@H]1/C=C\c1cc(/C=N\c2cccnc2)nnn1,6.0
C[C@@H]1CCN[C@@H]1/C=C/c1cc(/C=N\c2cccnc2)nnn1,5.2
C[C@@H]1CCN[C@@H]1/C=C\c1cc(/C=N/c2cccnc2)nnn1,2.1
C[C@@H]1CCN[C@@H]1/C=C/c1cc(/C=N/c2cccnc2)nnn1,0.0

C8H11NO3

isomer,enthalpy above the lowest of these (kcal/mol)
CC(=O)[C@@H]1CC[C@H](C(N)=O)C1=O,0.4
CC(=O)[C@@H]1CC[C@@H](C(N)=O)C1=O,0.0